Distorted molecules: calculated positions (Å), displacements from the relaxed shape (Å), forces (eV/Å, ±0.009) and work on the way back, half of force times distance (eV); atoms in the order of the SMILES, hydrogens last

O=C1[C@@H](Oc2ccccc2)CC[C@H]1C(F)F

Positions:
O1 0.683 2.230 0.241
C2 0.896 1.334 -0.534
C3 1.313 -0.106 -0.187
O4 0.142 -0.897 -0.043
C5 -0.490 -0.929 1.174
C6 -0.226 -0.054 2.222
C7 -0.929 -0.203 3.418
C8 -1.884 -1.198 3.567
C9 -2.144 -2.059 2.502
C10 -1.450 -1.929 1.310
C11 1.984 -0.566 -1.467
C12 1.129 0.054 -2.583
C13 0.750 1.388 -2.029
C14 -0.470 2.075 -2.501
F15 -0.451 2.269 -3.847
F16 -1.505 1.238 -2.235
H17 1.936 -0.156 0.706
H18 0.477 0.757 2.110
H19 -0.725 0.478 4.231
H20 -2.423 -1.301 4.496
H21 -2.886 -2.837 2.602
H22 -1.634 -2.591 0.476
H23 2.997 -0.160 -1.501
H24 2.042 -1.650 -1.517
H25 0.201 -0.505 -2.689
H26 1.636 0.068 -3.543
H27 1.624 2.156 -2.338
H28 -0.672 3.027 -2.015

Displacements:
O1 0.000 0.000 0.000
C2 0.000 0.000 0.000
C3 0.000 0.000 0.000
O4 0.000 0.000 0.000
C5 0.000 0.000 0.000
C6 0.000 0.000 0.000
C7 0.000 0.000 0.000
C8 0.000 0.000 0.000
C9 0.000 0.000 0.000
C10 0.000 0.000 0.000
C11 0.000 0.000 0.000
C12 0.000 0.000 0.000
C13 -0.080 -0.069 0.028
C14 0.000 0.000 0.000
F15 0.000 0.000 0.000
F16 0.000 0.000 0.000
H17 0.000 0.000 0.000
H18 0.000 0.000 0.000
H19 0.000 0.000 0.000
H20 0.000 0.000 0.000
H21 0.000 0.000 0.000
H22 0.000 0.000 0.000
H23 0.000 0.000 0.000
H24 0.000 0.000 0.000
H25 0.000 0.000 0.000
H26 0.000 0.000 0.000
H27 0.000 0.000 0.000
H28 0.000 0.000 0.000

Forces:
O1 0.095 0.102 -0.090
C2 -0.547 -0.553 0.511
C3 0.268 -0.010 0.137
O4 0.003 0.064 -0.016
C5 -0.003 0.002 -0.006
C6 0.018 0.032 -0.007
C7 -0.021 -0.023 0.009
C8 0.031 0.000 -0.044
C9 0.016 0.018 0.006
C10 -0.005 0.017 0.011
C11 0.052 -0.025 0.018
C12 -0.536 -0.978 0.018
C13 3.392 3.277 -1.169
C14 -0.754 -0.264 -0.038
F15 0.121 -0.024 0.109
F16 -0.652 -0.004 -0.087
H17 -0.004 -0.033 -0.010
H18 -0.003 -0.020 -0.002
H19 -0.001 0.006 -0.001
H20 -0.016 0.000 0.026
H21 -0.017 -0.016 0.006
H22 -0.004 -0.006 -0.010
H23 -0.015 -0.003 0.006
H24 -0.004 0.011 -0.014
H25 0.091 -0.337 -0.107
H26 -0.047 0.196 0.042
H27 -1.585 -1.410 0.689
H28 0.121 -0.018 0.012

Work:
O1 0.000
C2 0.000
C3 0.000
O4 0.000
C5 0.000
C6 0.000
C7 0.000
C8 0.000
C9 0.000
C10 0.000
C11 0.000
C12 0.000
C13 0.265
C14 0.000
F15 0.000
F16 0.000
H17 0.000
H18 0.000
H19 0.000
H20 0.000
H21 0.000
H22 0.000
H23 0.000
H24 0.000
H25 0.000
H26 0.000
H27 0.000
H28 0.000

Sum of the work: 0.265 eV. Energy above the relaxed shape: 0.287 eV

O=C(CCCl)CC1CC1

Positions:
O1 1.256 0.059 1.053
C2 0.180 -0.075 0.856
C3 -0.975 -0.519 1.811
C4 -0.205 -0.962 3.080
Cl5 -1.524 -1.519 4.233
C6 -0.358 0.627 -0.413
C7 0.686 0.750 -1.450
C8 1.060 -0.143 -2.324
C9 0.236 0.894 -2.947
H10 -1.526 0.385 2.015
H11 -1.411 -1.296 1.433
H12 0.485 -1.648 2.996
H13 0.291 -0.074 3.544
H14 -1.222 -0.119 -0.834
H15 -1.000 1.435 -0.125
H16 1.412 1.419 -1.053
H17 1.994 -0.371 -2.700
H18 0.375 -1.214 -2.345
H19 0.838 1.711 -3.553
H20 -0.896 0.815 -3.233

Displacements:
O1 -0.082 0.144 -0.024
C2 0.028 -0.066 0.013
C3 -0.091 -0.041 -0.031
C4 0.049 -0.057 -0.067
Cl5 -0.009 -0.084 -0.064
C6 0.028 0.047 0.031
C7 0.015 -0.065 0.032
C8 0.049 0.145 0.114
C9 -0.028 -0.032 -0.024
H10 0.081 0.061 0.007
H11 0.034 0.007 0.033
H12 0.058 0.089 -0.013
H13 0.007 0.014 -0.073
H14 -0.057 -0.037 -0.003
H15 -0.105 -0.077 0.053
H16 -0.083 -0.015 0.106
H17 -0.048 0.032 0.034
H18 -0.085 -0.001 0.004
H19 0.046 0.082 -0.004
H20 -0.112 0.006 -0.078

Forces:
O1 11.658 -0.085 3.374
C2 -12.145 1.508 -3.373
C3 6.313 3.189 2.677
C4 -4.690 5.033 1.377
Cl5 0.841 0.021 -0.127
C6 -3.168 -4.748 -0.991
C7 -2.761 7.077 4.269
C8 -2.385 -10.285 -5.152
C9 -0.192 3.418 -1.244
H10 -0.639 -0.187 -0.065
H11 -3.278 -4.060 -2.263
H12 3.125 -3.919 -0.773
H13 -0.596 -0.754 -0.245
H14 1.786 1.363 0.684
H15 0.339 1.094 -0.006
H16 0.766 0.712 -0.346
H17 1.935 -0.056 -0.296
H18 2.093 2.623 0.372
H19 -1.522 -1.772 1.321
H20 2.518 -0.175 0.806

Work:
O1 0.525
C2 0.242
C3 0.394
C4 0.304
Cl5 0.001
C6 0.171
C7 0.182
C8 1.098
C9 0.037
H10 0.032
H11 0.107
H12 0.079
H13 -0.002
H14 0.077
H15 0.060
H16 0.055
H17 0.052
H18 0.090
H19 0.110
H20 0.173

Sum of the work: 3.788 eV. Energy above the relaxed shape: 3.777 eV

CS/C(O)=C/C(=O)CC(F)(F)F

Positions:
C1 -0.819 -0.911 3.882
S2 -0.225 -1.603 2.249
C3 -0.024 -0.319 1.198
O4 -0.436 0.874 1.667
C5 0.569 -0.341 0.079
C6 0.355 0.813 -0.811
O7 0.329 2.006 -0.333
C8 0.845 0.750 -2.193
C9 0.134 0.086 -3.282
F10 -1.167 0.520 -3.117
F11 -0.220 -1.148 -2.995
F12 0.589 0.085 -4.582
H13 -0.176 -0.123 4.090
H14 -1.867 -0.645 3.761
H15 -0.845 -1.802 4.368
H16 -0.244 1.425 0.981
H17 0.598 -1.431 -0.478
H18 1.166 1.806 -2.541
H19 1.881 0.078 -2.353

Displacements:
C1 0.019 0.102 0.106
S2 -0.050 0.116 -0.009
C3 0.040 -0.019 -0.063
O4 -0.002 0.037 -0.134
C5 0.171 0.045 0.111
C6 -0.116 0.010 -0.003
O7 0.184 0.084 0.031
C8 -0.131 0.024 0.042
C9 0.153 -0.009 -0.105
F10 0.043 -0.173 0.001
F11 -0.008 0.056 -0.085
F12 0.177 -0.091 -0.142
H13 -0.008 0.132 -0.079
H14 -0.045 -0.052 0.158
H15 0.062 0.043 -0.104
H16 0.048 -0.101 -0.087
H17 -0.085 -0.092 -0.034
H18 0.000 0.068 0.044
H19 -0.010 -0.061 -0.061

Forces:
C1 -1.510 0.461 -4.009
S2 -0.365 -1.726 1.177
C3 -2.502 2.641 6.080
O4 -1.324 -3.847 4.234
C5 0.679 -3.423 -8.888
C6 3.033 1.846 2.208
O7 -1.061 -2.335 -1.453
C8 5.859 0.161 -3.651
C9 -4.563 -0.716 -0.026
F10 -0.529 2.953 -2.040
F11 2.502 -3.344 0.077
F12 -0.583 0.839 2.467
H13 0.937 1.059 1.134
H14 0.199 0.556 -0.060
H15 0.669 -2.090 2.277
H16 0.895 3.946 -2.980
H17 0.465 2.896 1.463
H18 -0.756 -1.694 0.618
H19 -2.041 1.822 1.373

Work:
C1 0.203
S2 0.096
C3 0.267
O4 0.354
C5 0.512
C6 0.170
O7 0.218
C8 0.459
C9 0.344
F10 0.268
F11 0.107
F12 0.265
H13 -0.021
H14 0.024
H15 0.143
H16 0.048
H17 0.178
H18 0.044
H19 0.087

Sum of the work: 3.765 eV. Energy above the relaxed shape: 3.761 eV

C#CCCC(=O)O/N=C\CN

Positions:
C1 -3.337 -2.820 -2.228
C2 -2.796 -2.285 -1.115
C3 -2.153 -1.935 -0.091
C4 -0.986 -0.976 -0.331
C5 -0.525 -0.447 0.947
O6 -0.693 -0.880 1.928
O7 0.691 0.413 0.752
N8 0.893 0.720 -0.541
C9 2.078 1.556 -0.489
C10 2.721 1.922 0.633
N11 1.949 2.806 1.556
H12 -3.484 -3.071 -3.357
H13 -1.728 -2.819 0.578
H14 -2.857 -1.446 0.554
H15 -0.381 -1.356 -1.120
H16 -1.408 -0.172 -0.859
H17 2.360 1.868 -1.471
H18 3.780 2.576 0.388
H19 3.018 1.116 1.353
H20 1.097 2.406 1.807
H21 1.832 3.978 1.155

Displacements:
C1 -0.108 0.039 0.136
C2 -0.039 0.184 0.211
C3 0.011 0.040 -0.005
C4 0.030 0.036 0.043
C5 -0.101 0.055 0.036
O6 0.115 -0.092 -0.080
O7 0.049 0.057 -0.079
N8 -0.120 0.036 -0.043
C9 0.042 0.109 -0.013
C10 -0.033 -0.032 -0.115
N11 -0.045 -0.091 -0.003
H12 0.168 0.136 -0.084
H13 0.076 -0.007 0.067
H14 0.067 0.029 0.040
H15 -0.147 0.136 -0.159
H16 -0.057 -0.006 0.112
H17 -0.001 0.130 -0.003
H18 0.099 0.144 -0.047
H19 0.001 0.012 -0.021
H20 -0.056 -0.044 -0.091
H21 0.121 0.282 0.147

Forces:
C1 3.343 3.020 4.444
C2 -8.169 -7.208 -16.795
C3 5.665 1.114 10.085
C4 -2.812 -0.009 -1.053
C5 6.097 3.009 -10.953
O6 -2.593 -3.582 11.647
O7 -2.453 -1.023 1.952
N8 5.583 4.062 -0.307
C9 -7.052 -4.726 -5.737
C10 5.278 3.661 5.782
N11 1.958 5.331 -1.667
H12 0.111 0.631 2.929
H13 -0.919 1.382 -1.327
H14 -0.252 0.493 1.026
H15 1.520 -0.434 0.307
H16 -0.742 1.449 -0.811
H17 0.087 0.113 -0.396
H18 -2.910 -2.019 0.540
H19 -0.080 0.188 -1.101
H20 -1.760 -0.404 0.100
H21 0.101 -5.047 1.333

Work:
C1 -0.181
C2 2.276
C3 -0.028
C4 0.065
C5 0.422
O6 0.450
O7 0.166
N8 0.255
C9 0.368
C10 0.478
N11 0.284
H12 0.071
H13 0.084
H14 -0.019
H15 0.166
H16 0.029
H17 -0.008
H18 0.302
H19 -0.013
H20 -0.054
H21 0.608

Sum of the work: 5.722 eV. Energy above the relaxed shape: 5.957 eV

O=[N+]([O-])Cc1cccc(CF)c1

Positions:
O1 3.271 -1.226 -0.321
N2 2.507 -0.986 -1.365
O3 2.987 -0.260 -2.294
C4 1.112 -1.481 -1.448
C5 0.290 -0.467 -0.693
C6 -0.131 0.674 -1.481
C7 -0.857 1.676 -0.866
C8 -1.363 1.518 0.402
C9 -1.013 0.335 1.219
C10 -1.311 0.252 2.639
F11 -1.849 -1.048 2.807
C12 -0.173 -0.590 0.548
H13 1.114 -2.418 -0.880
H14 0.976 -1.563 -2.424
H15 0.222 0.814 -2.485
H16 -1.189 2.500 -1.401
H17 -1.963 2.272 0.891
H18 -0.618 0.460 3.243
H19 -2.250 0.900 2.805
H20 0.142 -1.428 1.136

Displacements:
O1 0.039 0.074 0.028
N2 -0.071 -0.001 -0.037
O3 0.019 0.030 -0.042
C4 -0.040 -0.025 -0.066
C5 0.022 -0.047 0.060
C6 -0.027 -0.039 -0.004
C7 0.044 -0.005 0.018
C8 -0.028 0.001 -0.026
C9 -0.053 -0.061 0.060
C10 0.084 0.016 0.055
F11 -0.056 0.024 -0.017
C12 -0.020 -0.019 -0.015
H13 -0.011 -0.023 -0.039
H14 0.046 0.035 0.011
H15 -0.014 -0.018 0.012
H16 0.008 -0.055 0.046
H17 0.009 0.008 0.009
H18 -0.039 0.009 -0.031
H19 -0.014 0.010 -0.004
H20 0.006 0.020 0.010

Forces:
O1 -3.300 0.161 -2.921
N2 5.651 1.554 1.311
O3 -2.037 -1.797 1.589
C4 1.469 0.198 5.736
C5 -0.952 2.051 -4.679
C6 0.892 -0.754 1.525
C7 -0.334 -1.401 0.137
C8 0.615 -2.391 3.061
C9 1.322 2.858 -4.241
C10 -9.058 -1.356 -4.646
F11 0.743 0.069 0.808
C12 -0.791 -0.453 3.426
H13 0.001 0.049 -0.523
H14 -1.283 -0.392 -4.144
H15 0.081 -0.138 -0.289
H16 -0.262 1.475 -1.048
H17 -0.082 0.139 -0.209
H18 5.485 1.125 4.796
H19 1.702 -0.478 0.131
H20 0.136 -0.518 0.181

Work:
O1 0.099
N2 0.226
O3 0.080
C4 0.221
C5 0.199
C6 0.000
C7 0.003
C8 0.050
C9 0.249
C10 0.519
F11 0.027
C12 0.013
H13 -0.010
H14 0.059
H15 0.001
H16 0.066
H17 0.001
H18 0.176
H19 0.015
H20 0.004

Sum of the work: 1.998 eV. Energy above the relaxed shape: 1.937 eV